**Vibrations (computed, isolated molecules, harmonic)**

C[S@@](=O)[C@@H]1C[N@@]1C(F)(F)F, C4H6F3NOS:

Vibrational wavenumbers, cm⁻¹: 47, 74, 95, 146, 220, 244, 270, 289, 334, 406, 419, 472, 577, 616, 653, 693, 742, 807, 931, 944, 956, 984, 1035, 1091, 1123, 1139, 1152, 1210, 1219, 1254, 1297, 1332, 1390, 1457, 1473, 1507, 3046, 3147, 3154, 3158, 3163, 3250
Zero-point energy: 2.945 eV
Entropy at 298.15 K (vibrations below 60 cm^-1 counted as 60): 418.3 J/(mol K)
Rotational constants (GHz): 2.432, 0.675, 0.606

C[S@@](=O)[C@H]1C[N@@]1C(F)(F)F, C4H6F3NOS:

Vibrational wavenumbers, cm⁻¹: 27, 54, 116, 158, 209, 240, 263, 287, 349, 383, 450, 496, 546, 626, 660, 684, 700, 784, 933, 950, 963, 979, 1012, 1115, 1126, 1137, 1160, 1175, 1228, 1265, 1312, 1335, 1393, 1453, 1474, 1508, 3044, 3133, 3147, 3151, 3160, 3237
Zero-point energy: 2.940 eV
Entropy at 298.15 K (vibrations below 60 cm^-1 counted as 60): 417.2 J/(mol K)
Rotational constants (GHz): 2.267, 0.806, 0.703

C[S@@](=O)[C@H]1C[N@]1C(F)(F)F, C4H6F3NOS:

Vibrational wavenumbers, cm⁻¹: 49, 76, 106, 167, 208, 225, 268, 324, 372, 418, 453, 490, 581, 598, 658, 686, 701, 808, 920, 942, 962, 971, 1014, 1104, 1123, 1143, 1155, 1205, 1226, 1253, 1303, 1330, 1383, 1453, 1470, 1492, 3046, 3145, 3152, 3168, 3169, 3253
Zero-point energy: 2.949 eV
Entropy at 298.15 K (vibrations below 60 cm^-1 counted as 60): 414.8 J/(mol K)
Rotational constants (GHz): 2.318, 0.715, 0.647